Conformers, computed (isolated molecules, atoms numbered as in the SMILES, hydrogens last, ±0.1 kcal/mol)

CP(C)/C=C\[C@@H]1C[C@@H]1c1ccccc1

conformer  shape                                                    energy above the lowest (kcal/mol)
1          C1-P2-C4-C5 133°; C4-C5-C6-C7 -148°; C7-C8-C9-C10 37°    0.00
2          C1-P2-C4-C5 123°; C4-C5-C6-C7 -145°; C7-C8-C9-C10 -153°  0.07
3          C1-P2-C4-C5 180°; C4-C5-C6-C7 -157°; C7-C8-C9-C10 -142°  0.62

C=Cc1cc(CO[C@@H]2C[C@@H]3NCCC[C@]32C)ccc1C

conformer  shape                                                                                                                                  energy above the lowest (kcal/mol)
1          C1-C2-C3-C4 -27°; C4-C5-C6-O7 119°; C5-C6-O7-C8 -66°; C6-O7-C8-C9 -68°; C9 on C10 equatorial; C16 on C15 axial; C8 on C15 equatorial   0.00
2          C1-C2-C3-C4 28°; C4-C5-C6-O7 -121°; C5-C6-O7-C8 71°; C6-O7-C8-C9 -79°; C9 on C10 equatorial; C16 on C15 axial; C8 on C15 equatorial    0.00
3          C1-C2-C3-C4 -29°; C4-C5-C6-O7 179°; C5-C6-O7-C8 -176°; C6-O7-C8-C9 178°; C9 on C10 equatorial; C16 on C15 axial; C8 on C15 equatorial  0.18
4          C1-C2-C3-C4 -29°; C4-C5-C6-O7 148°; C5-C6-O7-C8 -180°; C6-O7-C8-C9 179°; C9 on C10 equatorial; C16 on C15 axial; C8 on C15 equatorial  0.23
5          C1-C2-C3-C4 27°; C4-C5-C6-O7 97°; C5-C6-O7-C8 -179°; C6-O7-C8-C9 178°; C9 on C10 equatorial; C16 on C15 axial; C8 on C15 equatorial    0.27

C=Cc1cc(CO[C@@H]2C[C@H]3NCCC[C@@]32C)ccc1C

conformer  shape                                                                                                                                   energy above the lowest (kcal/mol)
1          C1-C2-C3-C4 -28°; C4-C5-C6-O7 -128°; C5-C6-O7-C8 69°; C6-O7-C8-C9 179°; C9 on C10 equatorial; C16 on C15 axial; C8 on C15 equatorial    0.00
2          C1-C2-C3-C4 26°; C4-C5-C6-O7 -142°; C5-C6-O7-C8 73°; C6-O7-C8-C9 -178°; C9 on C10 equatorial; C16 on C15 axial; C8 on C15 equatorial    0.03
3          C1-C2-C3-C4 28°; C4-C5-C6-O7 -163°; C5-C6-O7-C8 -174°; C6-O7-C8-C9 -179°; C9 on C10 equatorial; C16 on C15 axial; C8 on C15 equatorial  0.46

C=Cc1cc(CO[C@@H]2C[C@H]3NCCC[C@]32C)ccc1C

conformer  shape                                                                     energy above the lowest (kcal/mol)
1          C1-C2-C3-C4 28°; C4-C5-C6-O7 59°; C5-C6-O7-C8 66°; C6-O7-C8-C9 -88°       0.00
2          C1-C2-C3-C4 -163°; C4-C5-C6-O7 -63°; C5-C6-O7-C8 -66°; C6-O7-C8-C9 -148°  0.37
3          C1-C2-C3-C4 30°; C4-C5-C6-O7 164°; C5-C6-O7-C8 -178°; C6-O7-C8-C9 -177°   0.91
4          C1-C2-C3-C4 28°; C4-C5-C6-O7 -66°; C5-C6-O7-C8 -64°; C6-O7-C8-C9 -152°    1.08
5          C1-C2-C3-C4 156°; C4-C5-C6-O7 42°; C5-C6-O7-C8 64°; C6-O7-C8-C9 -178°     1.47

CC(=O)Oc1ccnc(-c2ccco2)n1

conformer  shape                                                    energy above the lowest (kcal/mol)
1          C1-C2-O4-C5 -179°; C2-O4-C5-C6 44°; N8-C9-C10-C11 -1°    0.00
2          C1-C2-O4-C5 -178°; C2-O4-C5-C6 46°; N8-C9-C10-C11 -179°  0.04
3          C1-C2-O4-C5 35°; C2-O4-C5-C6 -155°; N8-C9-C10-C11 -1°    1.72
4          C1-C2-O4-C5 35°; C2-O4-C5-C6 -150°; N8-C9-C10-C11 -178°  2.31

COC(=O)c1c(CC(=O)c2cn[nH]c2)nn(B(O)O)c1SC

conformer  shape                                                                                                                           energy above the lowest (kcal/mol)
1          C1-O2-C3-O4 3°; O2-C3-C5-C6 15°; C5-C6-C7-C8 59°; C6-C7-C8-O9 18°; C7-C8-C10-C11 4°; hydrogen bond O18-H···N15 2.15 Å           0.00
2          C1-O2-C3-O4 4°; O2-C3-C5-C6 15°; C5-C6-C7-C8 52°; C6-C7-C8-O9 -145°; C7-C8-C10-C11 8°; hydrogen bond O18-H···N15 2.16 Å         0.24
3          C1-O2-C3-O4 3°; O2-C3-C5-C6 -153°; C5-C6-C7-C8 -128°; C6-C7-C8-O9 -108°; C7-C8-C10-C11 -173°; hydrogen bond O19-H···N15 2.16 Å  1.91
4          C1-O2-C3-O4 3°; O2-C3-C5-C6 -161°; C5-C6-C7-C8 -128°; C6-C7-C8-O9 -112°; C7-C8-C10-C11 10°; hydrogen bond O18-H···N15 2.15 Å    2.19
5          C1-O2-C3-O4 1°; O2-C3-C5-C6 -179°; C5-C6-C7-C8 121°; C6-C7-C8-O9 112°; C7-C8-C10-C11 -13°; hydrogen bond O18-H···N15 2.14 Å     2.49